**Computed bond strengths of CSNC(=S)NN (gas phase, 298.15 K, from a machine-learned potential, ±0.4 kcal/mol)**

| bond | radicals formed | bond dissociation enthalpy (kcal/mol) |
| --- | --- | --- |
| N-N | CSNC([NH])=S + [NH2] | 61.5 |
| C-S | [CH3] + NNC(=S)N[S] | 61.7 |
| N-S | C[S] + [NH]C(=S)NN | 61.9 |
| C-N | CS[NH] + NN[C]=S | 72.8 |
| C-N | CSN[C]=S + [NH]N | 77.3 |
| N-H | CSNC(=S)[N]N + [H] | 79.4 |
| N-H | CSNC(=S)N[NH] + [H] | 84.3 |
| N-H | CS[N]C(=S)NN + [H] | 86.7 |
| C-H | [CH2]SNC(=S)NN + [H] | 96.1 |